Deprotonation enthalpies (computed, isolated molecules, 298.15 K, ±0.02 eV)

O=C(O)N1CC(c2ccccc2)CC1=O:

ion formed                     atom  deprotonation enthalpy (eV)
O=C([O-])N1CC(c2ccccc2)CC1=O   O     14.764
O=C(O)N1CC(c2ccccc2)[CH-]C1=O  C     14.964

CC(=O)OC1CCN(C(C)=O)CC1:

ion formed                    atom  deprotonation enthalpy (eV)
[CH2-]C(=O)OC1CCN(C(C)=O)CC1  C     15.797
[CH2-]C(=O)N1CCC(OC(C)=O)CC1  C     16.130

CN(C)C(O)(O)CCl:

ion formed          atom  deprotonation enthalpy (eV)
CN(C)C([O-])(O)CCl  O     15.303